Calculated electron affinities of radicals (isolated molecules, 298.15 K, ±0.5 kcal/mol)

radical	anion	electron affinity (kcal/mol)
CN1CCOC(C[O])C1	CN1CCOC(C[O-])C1	46.5
CN1CCOC([NH])C1	CN1CCOC([NH-])C1	30.5
CN1CCOC([O])C1	CN1CCOC([O-])C1	53.1
CN1CCO[C](S(C)(=O)=O)C1	CN1CCO[C-](S(C)(=O)=O)C1	38.5
[CH2]S(=O)(=O)C1CN(C)CCO1	[CH2-]S(=O)(=O)C1CN(C)CCO1	53.7